Calculated electron affinities of radicals (gas phase, 298.15 K, ±0.03 eV)

radical: anion; electron affinity (eV)
COC(=O)c1cccc2ccc([O])cc12: COC(=O)c1cccc2ccc([O-])cc12; 2.605
[CH2]C(=O)Oc1ccc2cccc(C(=O)OC)c2c1: [CH2-]C(=O)Oc1ccc2cccc(C(=O)OC)c2c1; 2.322